## Reaction energies, computed (isolated molecules, 298.15 K, machine-learned potential, ±4 kJ/mol)

| reaction | heat of reaction (kJ/mol) |
| --- | --- |
| COC(=O)c1cccc(C(=O)NC[N+](=O)[O-])c1 + ClCl ⇌ O=C(NC[N+](=O)[O-])c1cccc(C(=O)OCCl)c1 + Cl | -110 |
| COC(=O)c1cccc(C(=O)NC[N+](=O)[O-])c1 + O[N+](=O)[O-] ⇌ COC(=O)c1cc(C(=O)NC[N+](=O)[O-])cc([N+](=O)[O-])c1 + O | -115 |
| COC(=O)c1cccc(C(=O)NC[N+](=O)[O-])c1 + C ⇌ COC(=O)c1cccc(C)c1 + O=CNC[N+](=O)[O-] | 39 |
| COC(=O)c1cccc(C(=O)NC[N+](=O)[O-])c1 + O ⇌ COC(=O)c1cccc(C(=O)O)c1 + NC[N+](=O)[O-] | 15 |
| COCNC(=O)c1cccc(-c2ccccc2)c1 + ClCl ⇌ COCNC(=O)c1cccc(-c2ccc(Cl)cc2)c1 + Cl | -123 |
| COCNC(=O)c1cccc(-c2ccccc2)c1 + O[N+](=O)[O-] ⇌ COCNC(=O)c1cc(-c2ccccc2)ccc1[N+](=O)[O-] + O | -99 |
| COCNC(=O)c1cccc(-c2ccccc2)c1 + C ⇌ COCNC=O + Cc1cccc(-c2ccccc2)c1 | 43 |
| COCNC(=O)c1cccc(-c2ccccc2)c1 + ClCl ⇌ COCNC(=O)c1cccc(-c2ccccc2Cl)c1 + Cl | -118 |
| COCNC(=O)c1cccc(Br)c1 + O[N+](=O)[O-] ⇌ COCNC(=O)c1ccc([N+](=O)[O-])c(Br)c1 + O | -93 |
| COCNC(=O)c1cccc(Br)c1 + O ⇌ COCN + O=C(O)c1cccc(Br)c1 | 15 |
| COCNC(=O)c1cccc(Br)c1 + ClCl ⇌ COC(Cl)NC(=O)c1cccc(Br)c1 + Cl | -131 |
| COCNC(=O)c1cccc(Br)c1 + Cl ⇌ COCNC(=O)c1cccc(Cl)c1 + Br | 5 |